Conformers (calculated, isolated molecules, atoms numbered as in the SMILES, hydrogens last, from a machine-learned potential, ±0.4 kJ/mol)

CC/C=C\OCSC

conformer: shape, ΔE (kJ/mol)
1: C1-C2-C3-C4 -114°; C3-C4-O5-C6 176°; C4-O5-C6-S7 69°; O5-C6-S7-C8 63°, 0.0
2: C1-C2-C3-C4 121°; C3-C4-O5-C6 173°; C4-O5-C6-S7 69°; O5-C6-S7-C8 63°, 0.0
3: C1-C2-C3-C4 112°; C3-C4-O5-C6 -174°; C4-O5-C6-S7 -175°; O5-C6-S7-C8 67°, 8.5
4: C1-C2-C3-C4 118°; C3-C4-O5-C6 -176°; C4-O5-C6-S7 176°; O5-C6-S7-C8 -68°, 8.5
5: C1-C2-C3-C4 114°; C3-C4-O5-C6 -160°; C4-O5-C6-S7 -178°; O5-C6-S7-C8 -67°, 8.8

CC/C=C/OC[SiH3]

1: C1-C2-C3-C4 118°; C3-C4-O5-C6 0°; C4-O5-C6-Si7 180°, 0.0
2: C1-C2-C3-C4 118°; C3-C4-O5-C6 1°; C4-O5-C6-Si7 81°, 6.1
3: C1-C2-C3-C4 119°; C3-C4-O5-C6 166°; C4-O5-C6-Si7 -178°, 8.9
4: C1-C2-C3-C4 1°; C3-C4-O5-C6 -1°; C4-O5-C6-Si7 -81°, 8.9
5: C1-C2-C3-C4 2°; C3-C4-O5-C6 164°; C4-O5-C6-Si7 -179°, 10.6

CC/C=C\OC[SiH3]

1: C1-C2-C3-C4 -114°; C3-C4-O5-C6 166°; C4-O5-C6-Si7 180°, 0.0
2: C1-C2-C3-C4 105°; C3-C4-O5-C6 165°; C4-O5-C6-Si7 175°, 0.1
3: C1-C2-C3-C4 119°; C3-C4-O5-C6 -164°; C4-O5-C6-Si7 78°, 3.5
4: C1-C2-C3-C4 118°; C3-C4-O5-C6 -152°; C4-O5-C6-Si7 79°, 3.7
5: C1-C2-C3-C4 110°; C3-C4-O5-C6 169°; C4-O5-C6-Si7 -77°, 3.8

CC/C=C/OCc1ccc(C#N)cc1

1: C1-C2-C3-C4 118°; C3-C4-O5-C6 -2°; C4-O5-C6-C7 73°; O5-C6-C7-C8 29°, 0.0
2: C1-C2-C3-C4 -119°; C3-C4-O5-C6 -3°; C4-O5-C6-C7 74°; O5-C6-C7-C8 -155°, 0.4
3: C1-C2-C3-C4 118°; C3-C4-O5-C6 0°; C4-O5-C6-C7 -179°; O5-C6-C7-C8 89°, 2.6
4: C1-C2-C3-C4 120°; C3-C4-O5-C6 162°; C4-O5-C6-C7 -71°; O5-C6-C7-C8 157°, 6.1
5: C1-C2-C3-C4 -119°; C3-C4-O5-C6 -158°; C4-O5-C6-C7 69°; O5-C6-C7-C8 26°, 6.2

CC/C=C\OCc1ccc(C#N)cc1

1: C1-C2-C3-C4 124°; C3-C4-O5-C6 -155°; C4-O5-C6-C7 73°; O5-C6-C7-C8 21°, 0.0
2: C1-C2-C3-C4 119°; C3-C4-O5-C6 -151°; C4-O5-C6-C7 71°; O5-C6-C7-C8 -153°, 0.0
3: C1-C2-C3-C4 -113°; C3-C4-O5-C6 -162°; C4-O5-C6-C7 71°; O5-C6-C7-C8 22°, 0.6
4: C1-C2-C3-C4 113°; C3-C4-O5-C6 166°; C4-O5-C6-C7 -71°; O5-C6-C7-C8 157°, 0.7
5: C1-C2-C3-C4 112°; C3-C4-O5-C6 -131°; C4-O5-C6-C7 72°; O5-C6-C7-C8 69°, 1.8

CCCO/C=C\C(C)(C)C

1: C1-C2-C3-O4 -61°; C2-C3-O4-C5 -174°; C3-O4-C5-C6 -160°; C5-C6-C7-C8 179°, 0.0
2: C1-C2-C3-O4 178°; C2-C3-O4-C5 176°; C3-O4-C5-C6 159°; C5-C6-C7-C8 64°, 1.8
3: C1-C2-C3-O4 178°; C2-C3-O4-C5 75°; C3-O4-C5-C6 -163°; C5-C6-C7-C8 58°, 1.8
4: C1-C2-C3-O4 -62°; C2-C3-O4-C5 179°; C3-O4-C5-C6 -165°; C5-C6-C7-C8 24°, 3.3
5: C1-C2-C3-O4 58°; C2-C3-O4-C5 74°; C3-O4-C5-C6 -162°; C5-C6-C7-C8 0°, 4.1